Calculated proton affinities (gas phase, 298.15 K, from a machine-learned potential, ±0.5 kcal/mol)

C#CC1COC(C(N)=O)C1:

{"ion_formed": "C#CC1COC(C(N)=[OH+])C1", "atom": "O", "proton_affinity_kcal_per_mol": 214.0}

[C-]#[N+]CS(C)(=O)=O:

{"ion_formed": "[C-]#[N+]CS(C)(=O)=[OH+]", "atom": "O", "proton_affinity_kcal_per_mol": 179.7}

CP(C)C(CO)C[SiH3]:

{"ion_formed": "C[PH+](C)C(CO)C[SiH3]", "atom": "P", "proton_affinity_kcal_per_mol": 233.4}
{"ion_formed": "CP(C)C(C[OH2+])C[SiH3]", "atom": "O", "proton_affinity_kcal_per_mol": 201.1}